Computed vibrations of C#Cc1ccnc2cc(Sc3ccccc3)c(C#N)c(SC)c12, C19H12N2S2 (isolated molecules, harmonic)

Vibrational wavenumbers, cm⁻¹: 17, 20, 32, 46, 61, 78, 100, 125, 130, 141, 157, 181, 201, 214, 234, 247, 280, 292, 333, 368, 380, 388, 402, 410, 446, 462, 499, 514, 531, 560, 582, 623, 628, 633, 638, 658, 659, 704, 719, 720, 725, 758, 770, 809, 813, 861, 866, 909, 929, 941, 976, 980, 988, 993, 997, 1012, 1017, 1044, 1073, 1093, 1119, 1127, 1175, 1196, 1203, 1216, 1263, 1306, 1308, 1344, 1344, 1353, 1374, 1418, 1464, 1474, 1475, 1482, 1489, 1514, 1590, 1603, 1618, 1624, 1632, 2151, 2270, 3047, 3146, 3148, 3170, 3185, 3191, 3199, 3205, 3212, 3214, 3215, 3456
Zero-point energy: 6.849 eV
Entropy at 298.15 K (vibrations below 60 cm^-1 counted as 60): 626.1 J/(mol K)
Rotational constants (GHz): 0.403, 0.151, 0.116